**Heats of reaction, computed (gas phase, 298.15 K, ±3 kJ/mol)**

{"reaction": "NC(=O)C1Cc2cccc(CO)c2C1 + methane, C = CC1Cc2cccc(CO)c2C1 + formamide, NC=O", "delta_h_kj_per_mol": 34}
{"reaction": "NC(=O)C1Cc2cccc(CO)c2C1 + chlorine, ClCl = NC(=O)C1Cc2c(Cl)ccc(CO)c2C1 + hydrogen chloride, Cl", "delta_h_kj_per_mol": -126}